**Enthalpies of homolysis (calculated, isolated molecules, 298.15 K, ±1.9 kJ/mol)**

2-hydroxymethylthiophene, OCc1cccs1

bond	radicals formed	enthalpy of homolysis (kJ/mol)
C-H	OCc1cc[c]s1 + hydrogen atom, [H]	491
C-H	OCc1c[c]cs1 + hydrogen atom, [H]	483
C-H	OCc1[c]ccs1 + hydrogen atom, [H]	483
O-H	[O]Cc1cccs1 + hydrogen atom, [H]	445
C-C	[CH2]O + [c]1cccs1	436
C-H	O[CH]c1cccs1 + hydrogen atom, [H]	346
C-O	hydroxyl radical, [OH] + [CH2]c1cccs1	330

c1n[nH]c2c1CCNCC2

bond	radicals formed	enthalpy of homolysis (kJ/mol)
C-H	[c]1n[nH]c2c1CCNCC2 + hydrogen atom, [H]	489
N-H	C1=N[N]C2=C1CCNCC2 + hydrogen atom, [H]	437
N-H	c1n[nH]c2c1CC[N]CC2 + hydrogen atom, [H]	398
C-H	[CH]1Cc2cn[nH]c2CCN1 + hydrogen atom, [H]	394
C-H	[CH]1Cc2[nH]ncc2CCN1 + hydrogen atom, [H]	389
C-H	[CH]1CNCCc2[nH]ncc21 + hydrogen atom, [H]	378
C-H	[CH]1CNCCc2cn[nH]c21 + hydrogen atom, [H]	371

nitrocyclohexane, O=[N+]([O-])C1CCCCC1

bond	radicals formed	enthalpy of homolysis (kJ/mol)
C-H	O=[N+]([O-])C1[CH]CCCC1 + hydrogen atom, [H]	417
C-H	O=[N+]([O-])C1CC[CH]CC1 + hydrogen atom, [H]	416
C-H	O=[N+]([O-])C1C[CH]CCC1 + hydrogen atom, [H]	415
C-H	O=[N+]([O-])[C]1CCCCC1 + hydrogen atom, [H]	395
C-N	O=[N+][O-] + [CH]1CCCCC1	265

CC(=O)ON1CCC(CN)C1

bond	radicals formed	enthalpy of homolysis (kJ/mol)
N-H	CC(=O)ON1CCC(C[NH])C1 + hydrogen atom, [H]	417
C-H	[CH2]C(=O)ON1CCC(CN)C1 + hydrogen atom, [H]	415
C-H	CC(=O)ON1C[CH]C(CN)C1 + hydrogen atom, [H]	410
C-H	CC(=O)ON1CC[C](CN)C1 + hydrogen atom, [H]	405
C-H	CC(=O)ON1[CH]C(CN)CC1 + hydrogen atom, [H]	392
C-H	CC(=O)ON1[CH]CC(CN)C1 + hydrogen atom, [H]	391
C-H	CC(=O)ON1CCC([CH]N)C1 + hydrogen atom, [H]	389
C-C	methyl radical, [CH3] + NCC1CCN(O[C]=O)C1	381
C-N	[CH2]C1CCN(OC(C)=O)C1 + amino radical, [NH2]	362
C-C	CC(=O)ON1C[CH]CC1 + [CH2]N	337
C-O	acetyl radical, C[C]=O + NCC1CCN([O])C1	271
N-O	CC([O])=O + NCC1CC[N]C1	217

CC(=O)C=O

bond	radicals formed	enthalpy of homolysis (kJ/mol)
C-H	[CH2]C(=O)C=O + hydrogen atom, [H]	398
C-H	CC(=O)[C]=O + hydrogen atom, [H]	371
C-C	methyl radical, [CH3] + O=[C]C=O	353
C-C	acetyl radical, C[C]=O + formyl radical, [CH]=O	303

C#CCC1CCO1

bond	radicals formed	enthalpy of homolysis (kJ/mol)
C-H	[C]#CCC1CCO1 + hydrogen atom, [H]	558
C-C	[C]#C + [CH2]C1CCO1	524
C-H	C#CCC1[CH]CO1 + hydrogen atom, [H]	427
C-H	C#CCC1C[CH]O1 + hydrogen atom, [H]	400
C-H	C#CC[C]1CCO1 + hydrogen atom, [H]	399
C-H	C#C[CH]C1CCO1 + hydrogen atom, [H]	376
C-C	C#C[CH2] + [CH]1CCO1	324

CN(C)C=NN

bond	radicals formed	enthalpy of homolysis (kJ/mol)
C-H	CN(C)[C]=NN + hydrogen atom, [H]	423
C-H	[CH2]N(C)C=NN + hydrogen atom, [H]	381
C-N	C[N]C + [CH]=NN	373
N-H	CN(C)C=N[NH] + hydrogen atom, [H]	342
N-N	CN(C)C=[N] + amino radical, [NH2]	260
C-N	methyl radical, [CH3] + C[N]C=NN	253

C=C(C)C(C=O)C=CCF

bond	radicals formed	enthalpy of homolysis (kJ/mol)
C-H	[CH]=C(C)C(C=O)C=CCF + hydrogen atom, [H]	470
C-H	C=C(C)C(C=O)C=[C]CF + hydrogen atom, [H]	462
C-H	C=C(C)C([C]=CCF)C=O + hydrogen atom, [H]	455
C-C	[CH]=CC(C=O)C(=C)C + [CH2]F	429
C-C	C=[C]C(C=O)C=CCF + methyl radical, [CH3]	418
C-F	[CH2]C=CC(C=O)C(=C)C + fluorine atom, [F]	406
C-H	C=C(C)C([C]=O)C=CCF + hydrogen atom, [H]	374
C-H	[CH2]C(=C)C(C=O)C=CCF + hydrogen atom, [H]	372
C-H	C=C(C)C(C=O)C=C[CH]F + hydrogen atom, [H]	353
C-C	C=C(C)[CH]C=O + [CH]=CCF	343
C-C	C=[C]C + O=C[CH]C=CCF	324
C-H	C=C(C)[C](C=O)C=CCF + hydrogen atom, [H]	322
C-C	C=C(C)[CH]C=CCF + formyl radical, [CH]=O	244